# Conformers, computed (gas phase, atoms numbered as in the SMILES, hydrogens last, ±0.004 eV)

## c1cc(CCC[C@@H]2CCC[C@@H]3SCC[C@]34NCN[C@@H]24)on1

conformer	shape	energy above the lowest (eV)
1	C2-C3-C4-C5 124°; C3-C4-C5-C6 -61°; C4-C5-C6-C7 173°; C5-C6-C7-C8 -74°	0.000
2	C2-C3-C4-C5 -76°; C3-C4-C5-C6 -62°; C4-C5-C6-C7 -179°; C5-C6-C7-C8 65°	0.014
3	C2-C3-C4-C5 62°; C3-C4-C5-C6 71°; C4-C5-C6-C7 -69°; C5-C6-C7-C8 -68°	0.023
4	C2-C3-C4-C5 -129°; C3-C4-C5-C6 61°; C4-C5-C6-C7 -171°; C5-C6-C7-C8 -67°	0.037
5	C2-C3-C4-C5 -111°; C3-C4-C5-C6 66°; C4-C5-C6-C7 89°; C5-C6-C7-C8 59°	0.042

## c1cc(CCC[C@@H]2CCC[C@@H]3SCC[C@]34NCN[C@H]24)on1

conformer	shape	energy above the lowest (eV)
1	C2-C3-C4-C5 -117°; C3-C4-C5-C6 -180°; C4-C5-C6-C7 171°; C5-C6-C7-C8 179°	0.000
2	C2-C3-C4-C5 -123°; C3-C4-C5-C6 60°; C4-C5-C6-C7 177°; C5-C6-C7-C8 -73°	0.043
3	C2-C3-C4-C5 116°; C3-C4-C5-C6 -178°; C4-C5-C6-C7 -179°; C5-C6-C7-C8 -71°	0.065
4	C2-C3-C4-C5 2°; C3-C4-C5-C6 179°; C4-C5-C6-C7 172°; C5-C6-C7-C8 -177°	0.071
5	C2-C3-C4-C5 -24°; C3-C4-C5-C6 -68°; C4-C5-C6-C7 172°; C5-C6-C7-C8 -175°	0.092

## CC(=O)C[C@H]1C=C[C@@H](C(C)(C)C)C=C1

conformer	shape	energy above the lowest (eV)
1	C1-C2-C4-C5 166°; C2-C4-C5-C6 169°; C7-C8-C9-C10 -176°	0.000
2	C1-C2-C4-C5 95°; C2-C4-C5-C6 -67°; C7-C8-C9-C10 -177°	0.065
3	C1-C2-C4-C5 -56°; C2-C4-C5-C6 177°; C7-C8-C9-C10 -176°	0.067

## CC(=O)C[C@H]1C=C[C@H](C(C)(C)C)C=C1

conformer	shape	energy above the lowest (eV)
1	C1-C2-C4-C5 167°; C2-C4-C5-C6 168°; C7-C8-C9-C10 58°	0.000
2	C1-C2-C4-C5 -56°; C2-C4-C5-C6 177°; C7-C8-C9-C10 -63°	0.059
3	C1-C2-C4-C5 65°; C2-C4-C5-C6 -79°; C7-C8-C9-C10 176°	0.061
4	C1-C2-C4-C5 83°; C2-C4-C5-C6 66°; C7-C8-C9-C10 57°	0.061